Conformers (calculated, isolated molecules, atoms numbered as in the SMILES, hydrogens last, ±0.004 eV)

COC(=O)CC(=O)/C=C(/O)C(C)(C)C:

| conformer | shape | energy above the lowest (eV) |
| --- | --- | --- |
| 1 | C1-O2-C3-O4 1°; O2-C3-C5-C6 88°; C3-C5-C6-O7 -126°; C5-C6-C8-C9 -179°; C8-C9-O10-H21 0° | 0.000 |
| 2 | C1-O2-C3-O4 1°; O2-C3-C5-C6 97°; C3-C5-C6-O7 121°; C5-C6-C8-C9 176°; C8-C9-O10-H21 -1° | 0.051 |
| 3 | C1-O2-C3-O4 1°; O2-C3-C5-C6 -175°; C3-C5-C6-O7 -106°; C5-C6-C8-C9 -176°; C8-C9-O10-H21 -179° | 0.086 |

COC(=O)CC(=O)/C=C(\O)C(C)(C)C:

| conformer | shape | energy above the lowest (eV) |
| --- | --- | --- |
| 1 | C1-O2-C3-O4 -1°; O2-C3-C5-C6 -92°; C3-C5-C6-O7 131°; C5-C6-C8-C9 -179°; C8-C9-O10-H21 0°; hydrogen bond O10-H···O7 1.64 Å | 0.000 |
| 2 | C1-O2-C3-O4 4°; O2-C3-C5-C6 85°; C3-C5-C6-O7 -2°; C5-C6-C8-C9 -179°; C8-C9-O10-H21 0°; hydrogen bond O10-H···O7 1.65 Å | 0.021 |
| 3 | C1-O2-C3-O4 0°; O2-C3-C5-C6 161°; C3-C5-C6-O7 -111°; C5-C6-C8-C9 -179°; C8-C9-O10-H21 1°; hydrogen bond O10-H···O7 1.64 Å | 0.037 |
| 4 | C1-O2-C3-O4 0°; O2-C3-C5-C6 -173°; C3-C5-C6-O7 119°; C5-C6-C8-C9 -177°; C8-C9-O10-H21 -1°; hydrogen bond O10-H···O7 1.64 Å | 0.039 |

CC(=O)C[C@@H](C)O[N+](=O)[O-]:

| conformer | shape | energy above the lowest (eV) |
| --- | --- | --- |
| 1 | C1-C2-C4-C5 180°; C2-C4-C5-C6 75°; C4-C5-O7-N8 77°; C5-O7-N8-O9 2° | 0.000 |
| 2 | C1-C2-C4-C5 159°; C2-C4-C5-C6 172°; C4-C5-O7-N8 157°; C5-O7-N8-O9 180° | 0.012 |
| 3 | C1-C2-C4-C5 -175°; C2-C4-C5-C6 73°; C4-C5-O7-N8 161°; C5-O7-N8-O9 -5° | 0.015 |
| 4 | C1-C2-C4-C5 94°; C2-C4-C5-C6 80°; C4-C5-O7-N8 77°; C5-O7-N8-O9 4° | 0.053 |

FC(F)(F)c1ccc(C2CCCC2)cc1 ((4-(trifluoromethyl)phenyl)cyclopentane):

| conformer | shape | energy above the lowest (eV) |
| --- | --- | --- |
| 1 | F1-C2-C5-C6 31°; C7-C8-C9-C10 -57° | 0.000 |
| 2 | F1-C2-C5-C6 -159°; C7-C8-C9-C10 116° | 0.005 |
| 3 | F1-C2-C5-C6 88°; C7-C8-C9-C10 84° | 0.024 |

N#CCc1cc(C=O)on1:

| conformer | shape | energy above the lowest (eV) |
| --- | --- | --- |
| 1 | C2-C3-C4-C5 44°; C5-C6-C7-O8 1° | 0.000 |
| 2 | C2-C3-C4-C5 38°; C5-C6-C7-O8 179° | 0.051 |

Fc1cccc(OCBr)c1:

| conformer | shape | energy above the lowest (eV) |
| --- | --- | --- |
| 1 | C5-C6-O7-C8 -8°; C6-O7-C8-Br9 80° | 0.000 |
| 2 | C5-C6-O7-C8 111°; C6-O7-C8-Br9 -75° | 0.070 |
| 3 | C5-C6-O7-C8 0°; C6-O7-C8-Br9 180° | 0.150 |